Conformers of CC(=O)O[C@@H]1C(=O)N[C@H]1CN, computed (isolated molecules, atoms numbered as in the SMILES, hydrogens last, ±0.4 kJ/mol)

conformer: shape | ΔE (kJ/mol)
- 1: C1-C2-O4-C5 178°; C2-O4-C5-C6 -171°; N8-C9-C10-N11 -179°; C9-C10-N11-H20 -63°; hydrogen bond N11-H···O3 2.20 Å | 0.00
- 2: C1-C2-O4-C5 178°; C2-O4-C5-C6 173°; N8-C9-C10-N11 -64°; C9-C10-N11-H20 -74° | 1.18
- 3: C1-C2-O4-C5 177°; C2-O4-C5-C6 -172°; N8-C9-C10-N11 177°; C9-C10-N11-H20 67°; hydrogen bond N11-H···O3 2.24 Å | 1.97
- 4: C1-C2-O4-C5 177°; C2-O4-C5-C6 170°; N8-C9-C10-N11 53°; C9-C10-N11-H20 -71° | 2.59